Calculated positions (Å), relaxed molecules. Atoms in no particular order

atom x y z
C1 0.99 -0.87 2.22
H2 -1.31 1.71 0.21
O3 -1.66 1.12 -0.47
O4 2.36 0.34 0.38
O5 0.07 -0.41 -0.08
H6 -0.02 -0.92 2.61
C7 -0.58 0.49 -1.05
C8 -1.05 -0.38 -2.18
H9 0.19 1.20 -1.37
H10 1.31 -1.83 1.83
O11 0.45 1.53 1.35
H12 -1.52 0.23 -2.94
H13 -1.77 -1.09 -1.79
H14 -0.21 -0.92 -2.61
S15 1.05 0.30 0.92
H16 1.68 -0.52 2.98

SMILES: C[C@@H](O)OS(C)(=O)=O

atom x y z
H1 -2.42 -1.96 2.27
C2 -0.55 0.52 1.57
C3 0.67 1.09 -2.80
F4 -1.84 -0.66 3.68
C5 -1.49 -1.54 2.68
H6 -0.22 -2.71 0.62
H7 -0.68 2.13 -3.56
H8 1.85 2.00 -1.29
O9 -0.12 2.18 -2.78
C10 0.62 -1.03 -0.42
C11 1.54 1.00 -1.58
H12 2.41 0.41 -1.83
H13 -0.92 -2.35 3.14
H14 0.30 2.19 0.54
C15 0.77 0.35 -0.45
O16 0.64 0.28 -3.69
C17 -0.70 -0.86 1.60
C18 0.18 1.12 0.55
H19 -1.00 1.12 2.35
C20 -0.11 -1.63 0.60
H21 1.06 -1.64 -1.20

SMILES: O=C(O)Cc1ccc(CF)cc1